Reaction thermochemistry (computed, gas phase, 298.15 K, ±0.6 kcal/mol):

reaction: reaction enthalpy (kcal/mol) | Gibbs energy of reaction (kcal/mol)
- CC(CS)CS(C)(=O)=O + C = CCCS + CCS(C)(=O)=O: 4.2 | 0.7
- CC(CS)CS(C)(=O)=O + C = CC(C)CS + CS(C)(=O)=O: 3.3 | 0.6
- CC(CS)CS(C)(=O)=O + ClCl = CC(CS)CS(=O)(=O)CCl + Cl: -23.9 | -23.4
- CC(CS)CS(C)(=O)=O + ClCl = CC(CS)C(Cl)S(C)(=O)=O + Cl: -26.1 | -25.4
- COC(=O)CC(=O)CS + ClCl = COC(=O)CC(=O)C(S)Cl + Cl: -24.9 | -24.0
- COC(=O)CC(=O)CS + NO = COC(=O)CC(CS)=NO + O: -12.0 | -10.3
- COC(=O)CC(=O)CS + C = COC(=O)CC(C)=O + CS: 3.1 | 0.5
- COC(=O)CC(=O)CS + C#N = COC(=O)CC(O)(C#N)CS: -13.2 | -1.0
- COC(=O)CC(=O)CS + CO = COC(=O)CC(O)(CS)OC: -13.5 | 0.3
- COC(=O)CC(=O)CS + [H][H] = COC(=O)CC(O)CS: -18.7 | -9.5
- COC(=O)CC(=O)CS + O = COC(=O)CC(O)(O)CS: -9.9 | 2.6
- COC(=O)CC(=O)CS + ClCl = COC(=O)C(Cl)C(=O)CS + Cl: -23.2 | -22.3
- O=S1(=O)CCC=C1Cl + BrBr = O=S1(=O)CCC(Br)C1(Cl)Br: -20.2 | -8.2
- O=S1(=O)CCC=C1Cl + ClCl = O=S1(=O)C(Cl)=CCC1Cl + Cl: -23.9 | -23.1
- O=S1(=O)CCC=C1Cl + O = O=S1(=O)CCCC1(O)Cl: -15.9 | -3.9
- O=S1(=O)CCC=C1Cl + Cl = O=S1(=O)CCC(Cl)C1Cl: -12.9 | -1.5
- O=S1(=O)CCC=C1Cl + [H][H] = O=S1(=O)CCCC1Cl: -30.3 | -21.2
- O=S1(=O)CCC=C1Cl + O = O=S1(=O)CCC(O)C1Cl: -11.4 | 0.6
- O=S1(=O)CCC=C1Cl + Cl = O=S1(=O)CCCC1(Cl)Cl: -10.0 | 1.2
- O=S1(=O)CCC=C1Cl + Br = O=S1(=O)CCC(Br)C1Cl: -14.8 | -3.3
- C=C(C)C(Cl)CCO + [H][H] = CC(C)C(Cl)CCO: -29.1 | -20.1
- C=C(C)C(Cl)CCO = C=C(C)C=CCO + Cl: 12.0 | 1.4
- C=C(C)C(Cl)CCO + O = CC(C)(O)C(Cl)CCO: -15.0 | -1.5
- C=C(C)C(Cl)CCO = C=C(C)C(Cl)CC=O + [H][H]: 18.8 | 10.1
- C=C(C)C(Cl)CCO + Cl = CC(C)(Cl)C(Cl)CCO: -15.8 | -4.3
- C=C(C)C(Cl)CCO + Cl = CC(CCl)C(Cl)CCO: -12.1 | -1.1
- C=C(C)C(Cl)CCO + O = C=C(C)C(O)CCO + Cl: 5.2 | 6.6
- C=C(C)C(Cl)CCO + BrBr = CC(Br)(CBr)C(Cl)CCO: -27.8 | -15.5
- CSCP + ClCl = PCSCCl + Cl: -27.6 | -27.0
- CSCP + OO = CS(=O)CP + O: -52.8 | -51.1
- CSCP + ClCl = CSC(P)Cl + Cl: -27.5 | -26.9
- NCCC=CCC(N)=O + O = NCCC(O)CCC(N)=O: -11.9 | -0.1
- NCCC=CCC(N)=O + Cl = NCCCC(Cl)CC(N)=O: -12.3 | -2.6
- NCCC=CCC(N)=O + O = N + NCCC=CCC(=O)O: 2.1 | 3.1
- NCCC=CCC(N)=O + Br = NCCCC(Br)CC(N)=O: -14.6 | -4.4
- NCCC=CCC(N)=O + C=CC=C = NCCC1CC=CCC1CC(N)=O: -37.5 | -21.7
- NCCC=CCC(N)=O + O = NCCCC(O)CC(N)=O: -13.0 | -1.0
- NCCC=CCC(N)=O + BrBr = NCCC(Br)C(Br)CC(N)=O: -26.4 | -13.8
- NCCC=CCC(N)=O + C = CC=CCC(N)=O + CCN: 5.4 | 2.2